Reaction enthalpies from bond strengths (computed, isolated molecules, 298.15 K, bond dissociation enthalpies in kcal/mol, machine-learned potential, ±0.5 kcal/mol)

O=Cc1ncccc1O + Br (hydrogen bromide) → O=CBr + Oc1cccnc1 (3-hydroxypyridine): ΔH 12.8 kcal/mol
  broken: C-C in O=Cc1ncccc1O 99.3, Br-H in Br (hydrogen bromide) 87.2
  formed: C-Br in O=CBr 67.7, C-H in Oc1cccnc1 (3-hydroxypyridine) 106.0